Conformers of Cc1ccc([C@@H]2C(=O)OC[C@H]2CF)cc1 (calculated, isolated molecules, atoms numbered as in the SMILES, hydrogens last, ±0.1 kcal/mol)

| conformer | shape | ΔE (kcal/mol) |
| --- | --- | --- |
| 1 | C4-C5-C6-C7 43°; C10-C11-C12-F13 59° | 0.00 |
| 2 | C4-C5-C6-C7 18°; C10-C11-C12-F13 -63° | 1.10 |
| 3 | C4-C5-C6-C7 105°; C10-C11-C12-F13 176° | 2.04 |
| 4 | C4-C5-C6-C7 115°; C10-C11-C12-F13 -173° | 3.20 |